## Calculated bonds broken and formed (gas phase, 298.15 K, bond dissociation enthalpies in kcal/mol, ±0.6 kcal/mol)

CS(=O)(=O)NC(B(O)O)C(=O)O + CCl → C + CS(=O)(=O)NC(Cl)(B(O)O)C(=O)O; broken H-C in CS(=O)(=O)NC(B(O)O)C(=O)O 81.0, C-Cl in CCl 83.6; formed H-C in C 104.7, C-Cl in CS(=O)(=O)NC(Cl)(B(O)O)C(=O)O 61.4; ΔH 164.6 - 166.1 = -1.5 kcal/mol